Computed reaction enthalpies from bond strengths (isolated molecules, 298.15 K, bond dissociation enthalpies in kJ/mol, ±2 kJ/mol)

COC(=O)CC(C)CN(C)C + hydrogen bromide (Br) -> CC(CBr)CN(C)C + methyl formate (COC=O); broken C-C in COC(=O)CC(C)CN(C)C 400, Br-H in hydrogen bromide (Br) 365; formed C-Br in CC(CBr)CN(C)C 303, C-H in methyl formate (COC=O) 416; ΔH 765 - 719 = 46 kJ/mol